**Computed electron affinities of radicals (isolated molecules, 298.15 K, ±0.5 kcal/mol)**

| radical | anion | electron affinity (kcal/mol) |
| --- | --- | --- |
| COc1cccc2c1[N]C(Br)=C2 | COc1cccc2cc(Br)[n-]c12 | 64.0 |
| [CH2]C(=O)OC1CC(Cl)CCC1=O | [CH2-]C(=O)OC1CC(Cl)CCC1=O | 49.3 |
| CC(=O)O[C]1CC(Cl)CCC1=O | CC(=O)O[C-]1CC(Cl)CCC1=O | 48.3 |
| CC(=O)OC1CC(Cl)C[CH]C1=O | CC(=O)OC1CC(Cl)C[CH-]C1=O | 52.7 |
| [NH]C(=O)C(=O)C1CC1 | [NH-]C(=O)C(=O)C1CC1 | 75.0 |
| NC(=O)C(=O)[C]1CC1 | NC(=O)C(=O)[C-]1CC1 | 50.9 |
| N#CC1=C[N]C(C(F)(F)F)=N1 | N#Cc1c[n-]c(C(F)(F)F)n1 | 97.9 |